**Bonds broken and formed, computed (isolated molecules, 298.15 K, bond dissociation enthalpies in kJ/mol, ±2 kJ/mol)**

OCc1cncc(F)c1 + S (hydrogen sulfide) → Fc1cncc(S)c1 + CO (methanol); broken C-C in OCc1cncc(F)c1 416, S-H in S (hydrogen sulfide) 380; formed C-S in Fc1cncc(S)c1 366, C-H in CO (methanol) 402; ΔH 796 - 768 = 28 kJ/mol

CC(=O)NCOCCl + C (methane) → CCNC(C)=O + OCCl; broken C-O in CC(=O)NCOCCl 345, C-H in C (methane) 438; formed C-C in CCNC(C)=O 350, O-H in OCCl 440; ΔH 783 - 790 = -7 kJ/mol